Distorted molecules, calculated positions (Å) and forces (kJ/mol/Å, ±0.9). Atoms in the order of the SMILES, hydrogens last

C=C(/C=C\[N+](=O)[O-])C(=O)OC:

Energy above the relaxed shape: 32.1 kJ/mol

atom,x (Å),y (Å),z (Å),Fx (kJ/mol/Å),Fy (kJ/mol/Å),Fz (kJ/mol/Å)
C1,-0.668,-1.393,2.144,-78.1,32.9,96.1
C2,-0.441,-0.529,1.175,42.7,52.3,-148.8
C3,-1.204,0.725,1.067,22.8,-9.6,-260.3
C4,-1.574,1.428,-0.041,68.1,-39.7,53.0
N5,-1.254,1.000,-1.412,-76.7,-48.0,-26.3
O6,-1.183,-0.227,-1.617,9.8,143.6,-2.5
O7,-1.201,1.885,-2.280,17.6,-93.3,91.0
C8,0.660,-0.894,0.185,-71.6,266.7,63.0
O9,1.061,-1.977,-0.012,67.1,-240.4,-33.8
O10,1.196,0.217,-0.352,81.4,12.7,-14.1
C11,2.300,-0.021,-1.301,-309.9,-161.6,-44.9
H12,-1.421,-1.170,2.893,10.9,-16.3,-3.3
H13,-0.118,-2.294,2.210,37.4,-71.1,2.5
H14,-1.522,1.150,1.958,-53.9,65.3,154.3
H15,-2.072,2.399,-0.012,20.2,-46.8,-4.3
H16,1.821,-0.578,-2.150,67.3,51.5,56.1
H17,3.044,-0.637,-0.876,80.3,-36.5,55.3
H18,2.597,0.928,-1.607,64.5,138.3,-33.1

O=CC[C@@H](C=O)C[C@H]1CO1:

Energy above the relaxed shape: 44.5 kJ/mol

atom,x (Å),y (Å),z (Å),Fx (kJ/mol/Å),Fy (kJ/mol/Å),Fz (kJ/mol/Å)
O1,2.559,0.339,-0.401,-64.5,-1.6,97.1
C2,2.079,0.338,0.729,70.9,-58.3,-184.7
C3,0.956,-0.534,1.175,-161.7,111.0,-68.5
C4,0.135,-1.144,0.015,126.1,47.1,31.0
C5,-0.496,-2.467,0.407,161.8,117.2,-39.5
O6,-0.274,-3.032,1.439,-35.7,-44.1,43.9
C7,-0.927,-0.218,-0.529,-213.0,-34.0,13.2
C8,-0.459,1.126,-0.994,194.9,-184.1,-86.6
C9,-1.269,2.273,-0.873,9.1,354.0,-116.3
O10,-0.142,2.070,0.020,-70.7,10.5,31.6
H11,2.544,0.945,1.479,25.2,58.4,73.9
H12,0.290,0.114,1.798,48.6,-63.2,-18.8
H13,1.356,-1.316,1.773,33.0,-63.8,72.9
H14,0.866,-1.305,-0.822,-53.9,-29.1,52.5
H15,-1.046,-2.869,-0.419,-99.1,-81.8,-45.2
H16,-1.741,-0.036,0.243,87.3,-22.6,-60.4
H17,-1.454,-0.768,-1.366,49.0,71.3,56.8
H18,0.355,1.072,-1.741,-67.3,13.3,14.1
H19,-2.256,2.249,-0.436,-0.8,-20.6,19.1
H20,-1.096,3.189,-1.572,-39.0,-179.7,113.7

c1cc(COCOCC2CCC2)ccn1:

Energy above the relaxed shape: 514.7 kJ/mol

atom,x (Å),y (Å),z (Å),Fx (kJ/mol/Å),Fy (kJ/mol/Å),Fz (kJ/mol/Å)
C1,2.394,-1.359,-0.890,-130.2,34.6,-105.2
C2,1.686,-0.316,-1.659,-6.6,-1420.8,-456.0
C3,1.673,0.808,-1.254,-37.5,1422.7,406.6
C4,0.947,1.940,-2.163,347.3,171.9,969.9
O5,-0.267,1.709,-2.363,-350.9,-463.5,-731.8
C6,-1.257,1.977,-1.638,-351.4,266.5,569.5
O7,-1.122,1.350,-0.246,-138.1,-35.6,-290.7
C8,-1.528,-0.034,-0.390,167.7,38.4,282.5
C9,-0.896,-0.706,0.839,-542.7,-157.5,77.9
C10,-1.572,-0.464,2.187,-303.4,675.5,117.6
C11,-1.506,-1.857,2.638,106.1,-129.9,141.8
C12,-1.307,-2.190,1.183,10.3,-37.6,-174.1
C13,2.306,1.194,0.022,-110.8,-104.6,-225.1
C14,2.916,0.146,0.653,-68.8,307.9,-80.7
N15,3.019,-1.072,0.225,-15.2,-300.0,-102.8
H16,2.308,-2.414,-1.210,39.9,69.8,16.9
H17,1.079,-0.672,-2.591,128.0,69.5,153.0
H18,1.548,2.146,-2.914,211.5,83.5,-395.5
H19,0.857,2.842,-1.422,139.6,-54.6,-101.0
H20,-1.230,3.079,-1.347,-30.3,-87.6,-23.8
H21,-2.270,1.716,-2.073,137.3,1.7,28.6
H22,-2.579,-0.210,-0.553,-60.9,34.8,57.9
H23,-1.052,-0.537,-1.158,113.2,-40.3,-222.2
H24,0.072,-0.544,0.953,429.2,65.2,-23.5
H25,-2.632,0.063,1.950,166.5,-176.1,49.5
H26,-1.202,0.401,2.910,-10.3,-176.7,-128.5
H27,-2.391,-2.400,3.149,178.3,104.9,-35.6
H28,-0.458,-1.838,3.152,-197.6,-98.8,-25.0
H29,-2.283,-2.385,0.739,-1.2,-7.3,-15.2
H30,-0.627,-2.965,0.880,26.9,-46.0,-1.4
H31,2.254,2.200,0.434,1.7,-33.5,-19.0
H32,3.387,0.409,1.506,152.6,23.4,285.5

C=CCc1cccc(NC(C)=O)c1:

Energy above the relaxed shape: 63.6 kJ/mol

atom,x (Å),y (Å),z (Å),Fx (kJ/mol/Å),Fy (kJ/mol/Å),Fz (kJ/mol/Å)
C1,3.289,-1.897,-1.372,-129.4,155.3,-126.9
C2,2.235,-1.349,-2.083,283.2,76.3,220.9
C3,1.972,0.143,-2.156,41.7,-39.0,125.5
C4,0.674,0.559,-1.493,171.1,-164.7,46.3
C5,-0.229,1.341,-2.142,77.3,49.9,-173.4
C6,-1.373,1.663,-1.531,-403.4,259.1,-114.7
C7,-1.749,1.231,-0.275,59.7,33.5,-49.8
C8,-0.835,0.484,0.383,212.4,-213.7,194.0
N9,-1.004,0.003,1.740,-11.8,43.0,-144.2
C10,-2.127,0.124,2.504,158.3,-112.4,129.5
C11,-1.975,-0.504,3.858,-38.6,-90.2,72.6
O12,-3.133,0.692,2.230,-166.0,121.6,-110.4
C13,0.400,0.089,-0.222,-198.1,133.6,-11.6
H14,3.463,-2.951,-1.392,-4.0,-41.4,13.2
H15,4.042,-1.270,-0.869,-51.9,-26.3,-28.5
H16,1.541,-1.977,-2.532,-108.2,-105.4,-83.8
H17,1.999,0.487,-3.156,-20.1,20.4,-118.8
H18,2.795,0.683,-1.670,-3.1,-22.4,6.7
H19,-0.018,1.699,-3.148,-3.2,-6.2,24.9
H20,-2.131,2.358,-2.093,145.9,-138.4,104.4
H21,-2.636,1.512,0.197,-116.5,36.5,40.5
H22,-0.283,-0.604,2.104,-13.6,24.5,-19.7
H23,-2.939,-0.916,4.189,25.8,7.4,-35.2
H24,-1.228,-1.299,3.926,-2.1,14.2,-10.3
H25,-1.741,0.242,4.600,26.1,40.8,8.7
H26,1.068,-0.531,0.309,68.4,-56.3,40.1